## Computed proton affinities (gas phase, 298.15 K, ±0.6 kcal/mol)

### C#Cc1ccc2cc(N(C)C)oc2c1

ion formed: atom | proton affinity (kcal/mol)
C#Cc1ccc2cc([NH+](C)C)oc2c1: N | 214.3

### C#Cc1ccc2cc(N)oc2c1

C#Cc1ccc2cc([NH3+])oc2c1: N | 200.1

### C#Cc1ccc2cc(NC(C)=O)oc2c1

C#Cc1ccc2cc(NC(C)=[OH+])oc2c1: O | 209.9

### C#Cc1ccc2cc(OC(C)=O)oc2c1

C#Cc1ccc2cc(OC(C)=[OH+])oc2c1: O | 194.3

### C#Cc1ccc2cc(SC)oc2c1

C#Cc1ccc2cc([SH+]C)oc2c1: S | 195.5

### C=Cc1cc2ccc(C#N)cc2o1

C=Cc1cc2ccc(C#[NH+])cc2o1: N | 199.9

### C=Cc1cc2ccc(C(=O)O)cc2o1

C=Cc1cc2ccc(C(O)=[OH+])cc2o1: O | 203.9